# Computed enthalpies of homolysis (gas phase, 298.15 K, from a machine-learned potential, ±1.7 kJ/mol)

## CS(=O)C=CC[SiH3]

| bond | radicals formed | enthalpy of homolysis (kJ/mol) |
| --- | --- | --- |
| C-S | methyl radical ([CH3]) + O=[S]C=CC[SiH3] | 213 |
| C-S | C[S]=O + [CH]=CC[SiH3] | 274 |
| C-Si | [CH2]C=CS(C)=O + [SiH3] | 303 |
| C-H | CS(=O)C=C[CH][SiH3] + hydrogen atom ([H]) | 361 |
| Si-H | CS(=O)C=CC[SiH2] + hydrogen atom ([H]) | 386 |
| C-C | [CH]=CS(C)=O + [CH2][SiH3] | 416 |
| C-H | [CH2]S(=O)C=CC[SiH3] + hydrogen atom ([H]) | 428 |
| C-H | CS(=O)C=[C]C[SiH3] + hydrogen atom ([H]) | 440 |
| C-H | CS(=O)[C]=CC[SiH3] + hydrogen atom ([H]) | 456 |

## FC=CC[SiH3]

| bond | radicals formed | enthalpy of homolysis (kJ/mol) |
| --- | --- | --- |
| C-Si | [CH2]C=CF + [SiH3] | 303 |
| C-H | FC=C[CH][SiH3] + hydrogen atom ([H]) | 361 |
| Si-H | FC=CC[SiH2] + hydrogen atom ([H]) | 386 |
| C-C | [CH]=CF + [CH2][SiH3] | 430 |
| C-H | FC=[C]C[SiH3] + hydrogen atom ([H]) | 461 |
| C-H | F[C]=CC[SiH3] + hydrogen atom ([H]) | 475 |
| C-F | fluorine atom ([F]) + [CH]=CC[SiH3] | 521 |

## NCC=CC[SiH3]

| bond | radicals formed | enthalpy of homolysis (kJ/mol) |
| --- | --- | --- |
| C-N | amino radical ([NH2]) + [CH2]C=CC[SiH3] | 293 |
| C-Si | [CH2]C=CCN + [SiH3] | 302 |
| C-H | N[CH]C=CC[SiH3] + hydrogen atom ([H]) | 324 |
| C-H | NCC=C[CH][SiH3] + hydrogen atom ([H]) | 359 |
| Si-H | NCC=CC[SiH2] + hydrogen atom ([H]) | 386 |
| C-C | [CH2]N + [CH]=CC[SiH3] | 392 |
| C-C | [CH]=CCN + [CH2][SiH3] | 415 |
| N-H | [NH]CC=CC[SiH3] + hydrogen atom ([H]) | 420 |
| C-H | NCC=[C]C[SiH3] + hydrogen atom ([H]) | 448 |
| C-H | NC[C]=CC[SiH3] + hydrogen atom ([H]) | 454 |

## O=C(O)C=CC[SiH3]

| bond | radicals formed | enthalpy of homolysis (kJ/mol) |
| --- | --- | --- |
| C-Si | [CH2]C=CC(=O)O + [SiH3] | 296 |
| C-H | O=C(O)C=C[CH][SiH3] + hydrogen atom ([H]) | 358 |
| Si-H | O=C(O)C=CC[SiH2] + hydrogen atom ([H]) | 385 |
| C-C | [CH]=CC(=O)O + [CH2][SiH3] | 425 |
| C-C | O=[C]O + [CH]=CC[SiH3] | 444 |
| C-H | O=C(O)C=[C]C[SiH3] + hydrogen atom ([H]) | 450 |
| C-O | O=[C]C=CC[SiH3] + hydroxyl radical ([OH]) | 454 |
| O-H | [O]C(=O)C=CC[SiH3] + hydrogen atom ([H]) | 458 |
| C-H | O=C(O)[C]=CC[SiH3] + hydrogen atom ([H]) | 472 |

## O=CC=CC[SiH3]

| bond | radicals formed | enthalpy of homolysis (kJ/mol) |
| --- | --- | --- |
| C-Si | [CH2]C=CC=O + [SiH3] | 295 |
| C-H | O=CC=C[CH][SiH3] + hydrogen atom ([H]) | 356 |
| C-H | O=[C]C=CC[SiH3] + hydrogen atom ([H]) | 377 |
| Si-H | O=CC=CC[SiH2] + hydrogen atom ([H]) | 385 |
| C-C | formyl radical ([CH]=O) + [CH]=CC[SiH3] | 413 |
| C-C | [CH]=CC=O + [CH2][SiH3] | 424 |
| C-H | O=CC=[C]C[SiH3] + hydrogen atom ([H]) | 452 |
| C-H | O=C[C]=CC[SiH3] + hydrogen atom ([H]) | 465 |

## OC=CC[SiH3]

| bond | radicals formed | enthalpy of homolysis (kJ/mol) |
| --- | --- | --- |
| C-Si | [CH2]C=CO + [SiH3] | 294 |
| O-H | [O]C=CC[SiH3] + hydrogen atom ([H]) | 333 |
| C-H | OC=C[CH][SiH3] + hydrogen atom ([H]) | 354 |
| Si-H | OC=CC[SiH2] + hydrogen atom ([H]) | 385 |
| C-C | [CH]=CO + [CH2][SiH3] | 418 |
| C-H | OC=[C]C[SiH3] + hydrogen atom ([H]) | 455 |
| C-O | hydroxyl radical ([OH]) + [CH]=CC[SiH3] | 457 |
| C-H | O[C]=CC[SiH3] + hydrogen atom ([H]) | 458 |

## [SiH3]C=CC[SiH3]

| bond | radicals formed | enthalpy of homolysis (kJ/mol) |
| --- | --- | --- |
| C-Si | [CH2]C=C[SiH3] + [SiH3] | 302 |
| C-H | [SiH3][CH]C=C[SiH3] + hydrogen atom ([H]) | 361 |
| Si-H | [SiH2]C=CC[SiH3] + hydrogen atom ([H]) | 377 |
| Si-H | [SiH2]CC=C[SiH3] + hydrogen atom ([H]) | 385 |
| C-C | [CH]=C[SiH3] + [CH2][SiH3] | 405 |
| C-Si | [SiH3] + [CH]=CC[SiH3] | 410 |
| C-H | [SiH3][C]=CC[SiH3] + hydrogen atom ([H]) | 434 |
| C-H | [SiH3]C=[C]C[SiH3] + hydrogen atom ([H]) | 440 |

## [SiH3]CC=CBr

| bond | radicals formed | enthalpy of homolysis (kJ/mol) |
| --- | --- | --- |
| C-Si | [SiH3] + [CH2]C=CBr | 301 |
| C-Br | [CH]=CC[SiH3] + bromine atom ([Br]) | 343 |
| C-H | [SiH3][CH]C=CBr + hydrogen atom ([H]) | 359 |
| Si-H | [SiH2]CC=CBr + hydrogen atom ([H]) | 385 |
| C-C | [CH2][SiH3] + [CH]=CBr | 416 |
| C-H | [SiH3]C[C]=CBr + hydrogen atom ([H]) | 445 |
| C-H | [SiH3]CC=[C]Br + hydrogen atom ([H]) | 458 |